Enthalpies of isomers (calculated, isolated molecules, 298.15 K):

C13H12N2O (±0.3 kcal/mol)

{"isomer": "OC/C(=C\\c1ccccc1)c1ccncn1", "relative_enthalpy_kcal_per_mol": 0.0}
{"isomer": "OC/C(=C/c1ccccc1)c1ccncn1", "relative_enthalpy_kcal_per_mol": 1.2}

C14H18N2O (±0.7 kcal/mol)

{"isomer": "CC(C)(C)[C@@H](Oc1ccccc1)c1cnc[nH]1", "relative_enthalpy_kcal_per_mol": 12.2}
{"isomer": "NC(=O)[C@@H]1CCC[C@H](/C=N/c2ccccc2)C1", "relative_enthalpy_kcal_per_mol": 0.0}

C16H18ClNO4S (±0.3 kcal/mol)

{"isomer": "O=S(=O)(c1ccccc1Cl)[C@@H]1CC[C@@H]1O[C@@H](CO)c1ccc[nH]1", "relative_enthalpy_kcal_per_mol": 3.0}
{"isomer": "O=S(=O)(c1ccccc1Cl)[C@@H]1CC[C@H]1O[C@H](CO)c1ccc[nH]1", "relative_enthalpy_kcal_per_mol": 0.0}
{"isomer": "O=S(=O)(c1ccccc1Cl)[C@@H]1CC[C@@H]1O[C@H](CO)c1ccc[nH]1", "relative_enthalpy_kcal_per_mol": 3.1}
{"isomer": "O=S(=O)(c1ccccc1Cl)[C@@H]1CC[C@H]1O[C@@H](CO)c1ccc[nH]1", "relative_enthalpy_kcal_per_mol": 1.9}

C7H11NO4 (±0.2 kcal/mol)

{"isomer": "C=C(CO/C=C/CCO)[N+](=O)[O-]", "relative_enthalpy_kcal_per_mol": 0.6}
{"isomer": "C=C(CO/C=C\\CCO)[N+](=O)[O-]", "relative_enthalpy_kcal_per_mol": 0.0}